Computed positions (Å), displacements from the relaxed shape (Å), forces (kcal/mol/Å, ±0.2) and work on the way back, half of force times distance (kcal/mol), distorted molecules. Atoms in the order of the SMILES, hydrogens last

OC[C@@H](CC1CCC1)c1ccncc1

31
positions, displacements, forces, work
O 3.052 1.757 1.196 -0.005 0.003 -0.014 1.9 2.6 14.5 0.1
C 1.657 1.970 1.175 -0.001 0.007 0.006 4.0 2.5 5.0 0.0
C 0.877 0.690 0.958 0.007 0.017 0.007 -19.3 -24.4 8.2 0.2
C -0.670 0.941 1.047 -0.036 -0.009 0.029 35.0 -5.6 -60.0 1.5
C -1.503 -0.312 0.980 -0.010 -0.017 -0.005 29.0 9.7 22.9 0.3
C -1.704 -1.052 -0.323 0.029 0.004 0.021 -17.0 -10.5 -28.6 0.6
C -3.169 -1.328 0.170 0.005 0.004 0.034 -1.7 -31.0 -24.0 0.5
C -2.995 -0.149 1.071 0.030 -0.016 -0.025 -35.4 28.7 38.8 1.2
C 1.286 0.019 -0.339 0.002 -0.005 0.007 11.9 -24.2 -1.8 -0.1
C 1.932 -1.240 -0.384 0.001 -0.033 -0.015 -19.9 43.4 -9.0 0.7
C 2.307 -1.777 -1.607 0.001 -0.014 -0.020 -1.9 21.7 -2.3 0.1
N 2.131 -1.159 -2.772 0.039 0.020 -0.005 -15.2 19.8 -2.2 0.1
C 1.492 0.065 -2.734 0.013 0.056 0.007 30.9 -62.2 -40.8 1.7
C 1.088 0.620 -1.579 0.022 -0.022 -0.002 -35.0 66.2 22.1 1.1
H 3.299 1.397 0.354 -0.028 0.016 -0.013 5.1 -5.4 -12.1 0.0
H 1.400 2.377 2.155 0.008 -0.013 0.021 0.2 1.7 -2.9 0.0
H 1.435 2.718 0.410 0.042 0.026 0.014 -7.9 -0.2 -0.2 0.2
H 1.113 -0.034 1.774 -0.021 -0.025 0.011 2.3 13.4 -9.2 0.2
H -0.871 1.471 1.921 -0.032 -0.025 -0.023 -8.1 20.8 37.0 0.6
H -0.911 1.611 0.188 0.016 -0.002 -0.009 -3.9 -8.1 11.7 0.1
H -1.136 -0.996 1.766 0.014 0.006 0.020 -5.8 0.8 -6.2 0.1
H -1.737 -0.355 -1.186 -0.008 0.006 -0.002 2.4 -7.1 11.6 0.0
H -1.079 -1.905 -0.590 0.012 -0.004 -0.008 0.5 3.1 3.0 0.0
H -3.228 -2.287 0.718 0.004 -0.017 0.030 1.2 11.5 -5.0 0.2
H -3.975 -1.296 -0.575 -0.001 0.007 0.025 5.8 -1.3 5.0 -0.1
H -3.482 -0.155 2.078 -0.005 0.041 -0.006 9.9 -1.9 -16.6 0.0
H -3.330 0.780 0.576 0.012 -0.013 -0.039 5.8 -6.6 1.6 0.0
H 2.163 -1.723 0.518 0.025 0.010 -0.036 4.9 -17.3 23.9 0.5
H 2.826 -2.704 -1.614 0.018 0.018 0.003 6.7 -16.1 -5.1 0.1
H 1.332 0.479 -3.737 0.020 0.001 -0.035 0.4 3.6 15.3 0.3
H 0.578 1.627 -1.649 0.004 0.023 -0.010 13.3 -27.8 5.4 0.3

Sum of the work: 10.5 kcal/mol. Energy above the relaxed shape: 10.5 kcal/mol

CC(C)CC(=O)[C@@H](O)[N+](=O)[O-]

22
positions, displacements, forces, work
C 0.746 0.415 -2.573 0.171 0.044 0.134 -400.3 67.2 -114.4 40.4
C -0.295 -0.121 -1.661 -0.012 -0.114 -0.154 158.2 239.7 118.8 23.8
C -0.360 -1.386 -1.435 -0.011 0.134 -0.096 136.4 -155.8 311.3 26.1
C 0.174 0.701 -0.263 -0.100 0.054 -0.015 -80.1 71.7 -29.6 -6.2
C -0.738 0.538 1.041 -0.097 -0.033 0.105 557.5 118.5 -129.5 35.8
O -1.742 0.348 0.917 0.088 -0.016 0.036 -611.0 -124.6 -30.0 26.4
C -0.072 0.775 2.252 -0.024 -0.021 -0.091 135.0 95.6 152.2 9.5
O -0.992 1.143 3.146 0.026 0.130 -0.116 -44.8 -35.5 8.1 3.4
N 0.720 -0.530 2.787 -0.008 -0.031 0.137 -13.9 -6.1 -55.6 3.7
O 0.109 -1.545 3.138 -0.006 -0.145 -0.045 6.2 35.5 4.8 2.7
O 1.885 -0.476 2.444 -0.009 0.049 0.157 15.0 -8.8 15.9 -1.0
H 1.555 0.155 -2.496 -0.046 0.131 0.078 348.1 -121.7 41.0 14.4
H 0.159 -0.079 -3.383 -0.026 0.005 0.234 44.2 -3.3 -31.6 4.3
H 0.638 1.395 -2.951 0.037 -0.056 -0.098 -1.6 33.3 15.0 1.7
H -1.198 0.156 -1.717 0.096 -0.215 -0.056 -154.7 78.3 -41.8 14.7
H -1.005 -1.742 -0.236 -0.032 0.063 0.257 38.9 24.5 -87.6 11.1
H -0.614 -1.993 -2.055 0.152 -0.008 0.177 -85.4 -157.2 -173.8 21.2
H 0.806 -1.848 -1.167 0.155 0.082 0.018 -65.5 24.5 -10.9 4.2
H 0.939 0.264 0.189 -0.305 0.039 0.163 109.9 -40.3 14.0 16.4
H 0.404 1.906 -0.513 -0.048 0.188 -0.103 -14.5 -77.5 19.8 8.0
H 0.808 1.767 2.406 0.092 0.198 0.042 -51.4 -80.7 -32.8 11.0
H -1.658 0.502 2.795 0.175 -0.133 -0.104 -26.3 22.8 36.8 5.7

Sum of the work: 277.3 kcal/mol. Energy above the relaxed shape: 266.4 kcal/mol

C=C[C@@H](O/C=C/C1CC1)[S@](C)=O

26
positions, displacements, forces, work
C 1.035 -2.587 -0.795 0.000 0.000 0.000 0.7 1.9 -0.4 0.0
C -0.173 -2.119 -1.097 0.000 0.000 0.000 -3.5 -4.7 -4.4 0.0
C -0.440 -0.693 -1.449 0.000 0.000 0.000 13.5 7.5 1.0 0.0
O 0.690 0.141 -1.431 0.000 0.000 0.000 16.1 8.8 21.8 0.0
C 1.013 0.727 -0.234 0.000 0.000 0.000 2.7 1.2 1.9 0.0
C 0.503 0.452 0.967 0.000 0.000 0.000 0.3 0.4 -0.6 0.0
C 0.927 1.165 2.185 0.000 0.000 0.000 0.2 -0.2 -0.4 0.0
C -0.081 1.413 3.278 0.000 0.000 0.000 -0.3 0.4 0.2 0.0
C 1.010 0.405 3.484 0.000 0.000 0.000 -0.4 -0.5 -0.4 0.0
S -0.819 -0.480 -3.185 0.250 0.160 -0.005 -139.6 -104.2 -1.7 25.8
C -1.562 1.084 -3.137 0.000 0.000 0.000 14.4 30.2 1.1 0.0
O -2.317 -1.440 -3.157 0.000 0.000 0.000 97.1 51.3 -11.7 0.0
H 1.181 -3.631 -0.563 0.000 0.000 0.000 -0.5 0.7 0.7 0.0
H 1.898 -1.936 -0.771 0.000 0.000 0.000 0.6 -0.1 -0.4 0.0
H -1.040 -2.766 -1.129 0.000 0.000 0.000 0.2 1.8 -0.9 0.0
H -1.251 -0.278 -0.840 0.000 0.000 0.000 -1.5 -0.1 -6.6 0.0
H 1.779 1.474 -0.382 0.000 0.000 0.000 0.3 0.6 0.3 0.0
H -0.232 -0.334 1.089 0.000 0.000 0.000 -0.2 -0.4 0.2 0.0
H 1.669 1.937 2.036 0.000 0.000 0.000 0.0 0.2 -0.2 0.0
H -0.022 2.346 3.817 0.000 0.000 0.000 0.0 -0.1 -0.1 0.0
H -1.082 1.044 3.112 0.000 0.000 0.000 -0.2 -0.1 0.2 0.0
H 1.811 0.653 4.162 0.000 0.000 0.000 0.4 0.2 0.2 0.0
H 0.743 -0.641 3.458 0.000 0.000 0.000 0.0 0.1 0.1 0.0
H -1.980 1.314 -4.114 0.000 0.000 0.000 2.6 -3.5 0.1 0.0
H -0.689 1.703 -2.941 0.000 0.000 0.000 -5.5 17.9 0.1 0.0
H -2.321 1.205 -2.367 0.000 0.000 0.000 2.5 -9.0 0.0 0.0

Sum of the work: 25.8 kcal/mol. Energy above the relaxed shape: 33.6 kcal/mol

FC(F)(F)/N=C/C=C\c1ccco1

19
positions, displacements, forces, work
F 2.511 -2.932 2.547 0.000 0.000 0.000 -30.8 2.7 -31.0 0.0
C 1.436 -2.940 1.551 -0.098 -0.001 -0.090 90.6 -5.0 89.7 8.5
F 1.373 -4.192 1.218 0.000 0.000 0.000 -17.7 -16.8 -18.7 0.0
F 0.404 -2.601 2.288 0.000 0.000 0.000 -26.4 3.3 -8.7 0.0
N 1.891 -2.113 0.552 0.000 0.000 0.000 -16.4 5.5 -24.2 0.0
C 1.103 -1.149 0.251 0.000 0.000 0.000 1.4 9.1 -9.0 0.0
C 1.451 -0.290 -0.863 0.000 0.000 0.000 1.9 1.2 3.6 0.0
C 0.732 0.758 -1.315 0.000 0.000 0.000 -1.7 1.5 -0.3 0.0
C -0.519 1.296 -0.853 0.000 0.000 0.000 1.0 0.2 -0.5 0.0
C -1.233 2.362 -1.324 0.000 0.000 0.000 0.2 -0.3 0.3 0.0
C -2.395 2.468 -0.506 0.000 0.000 0.000 -0.2 0.0 -0.1 0.0
C -2.307 1.462 0.399 0.000 0.000 0.000 1.0 -0.1 -0.6 0.0
O -1.174 0.738 0.206 0.000 0.000 0.000 -0.5 -0.2 0.4 0.0
H 0.189 -0.957 0.801 0.000 0.000 0.000 -1.4 -0.6 -1.1 0.0
H 2.381 -0.533 -1.357 0.000 0.000 0.000 -0.3 -0.1 0.1 0.0
H 1.130 1.304 -2.160 0.000 0.000 0.000 0.0 -0.2 -0.4 0.0
H -0.951 2.988 -2.153 0.000 0.000 0.000 -0.1 -0.1 0.1 0.0
H -3.188 3.190 -0.579 0.000 0.000 0.000 -0.1 0.1 0.0 0.0
H -2.935 1.140 1.207 0.000 0.000 0.000 -0.3 -0.1 0.4 0.0

Sum of the work: 8.5 kcal/mol. Energy above the relaxed shape: 9.2 kcal/mol

C/N=C(/CCF)S(C)(=O)=O

20
positions, displacements, forces, work
C 1.916 0.527 1.575 -0.048 0.022 -0.006 49.8 48.2 -64.0 0.5
N 0.547 0.262 1.643 -0.005 0.089 0.033 -69.5 -72.8 -96.1 4.7
C -0.070 -0.430 0.601 0.012 -0.041 -0.074 22.4 76.8 131.1 6.3
C -1.533 -0.656 0.820 0.023 0.008 0.005 -16.7 -28.2 -31.3 0.4
C -2.437 0.132 -0.128 -0.024 -0.002 0.020 82.9 20.2 -14.6 1.2
F -2.059 1.498 -0.062 0.004 0.017 0.019 -15.1 -13.3 6.7 0.1
S 0.586 -0.932 -0.910 -0.060 -0.012 0.006 221.0 -16.5 37.5 6.4
C 0.948 0.530 -1.737 0.051 -0.086 0.016 -50.5 88.0 2.4 5.1
O 2.015 -1.565 -0.719 0.092 -0.036 -0.039 -119.0 44.2 -7.1 6.1
O -0.391 -1.639 -1.562 -0.021 0.008 0.059 -78.6 -57.4 -52.4 1.0
H 2.084 1.637 1.683 0.044 0.051 -0.006 -8.0 -20.8 -4.7 0.7
H 2.419 0.140 2.380 0.002 0.075 -0.087 19.3 -25.3 53.7 3.3
H 2.537 0.158 0.694 0.026 -0.011 -0.010 -27.2 10.2 17.4 0.5
H -1.769 -1.731 0.686 -0.012 -0.009 0.051 3.0 9.5 -6.3 0.2
H -1.805 -0.477 1.831 0.009 -0.058 -0.012 3.2 14.5 20.1 0.5
H -2.313 -0.110 -1.163 -0.040 0.082 0.012 10.3 -11.1 -11.4 0.7
H -3.423 -0.018 0.050 0.040 -0.071 -0.074 -69.5 2.1 27.3 2.5
H -0.044 1.175 -1.900 0.012 0.040 -0.074 44.1 -33.4 12.5 0.9
H 1.323 0.357 -2.715 0.046 0.000 0.024 10.0 -16.2 -17.1 0.0
H 1.662 1.191 -1.194 0.039 -0.018 0.010 -12.0 -18.6 -3.7 0.1

Sum of the work: 40.9 kcal/mol. Energy above the relaxed shape: 43.6 kcal/mol